Conformers of CP(C)NC(=O)c1c(N)cc(S)c(C#N)c1/N=C/c1cc[nH]c1 (computed, gas phase, atoms numbered as in the SMILES, hydrogens last, ±0.1 kcal/mol):

conformer: shape | energy above the lowest (kcal/mol)
- 1: C1-P2-N4-C5 -51°; P2-N4-C5-O6 -2°; N4-C5-C7-C8 159°; C7-C8-N9-H31 15°; C10-C11-S12-H34 179°; hydrogen bond N4-H···N17 1.86 Å; hydrogen bond N9-H···O6 1.82 Å | 0.00
- 2: C1-P2-N4-C5 53°; P2-N4-C5-O6 -4°; N4-C5-C7-C8 159°; C7-C8-N9-H31 170°; C10-C11-S12-H34 -180°; hydrogen bond N4-H···N17 1.85 Å; hydrogen bond N9-H···O6 1.83 Å | 0.61
- 3: C1-P2-N4-C5 -80°; P2-N4-C5-O6 3°; N4-C5-C7-C8 160°; C7-C8-N9-H31 14°; C10-C11-S12-H34 -179°; hydrogen bond N4-H···N17 1.89 Å; hydrogen bond N9-H···O6 1.82 Å | 0.72
- 4: C1-P2-N4-C5 50°; P2-N4-C5-O6 3°; N4-C5-C7-C8 -160°; C7-C8-N9-H31 -169°; C10-C11-S12-H34 0°; hydrogen bond N4-H···N17 1.85 Å; hydrogen bond N9-H···O6 1.82 Å | 1.39
- 5: C1-P2-N4-C5 -178°; P2-N4-C5-O6 -9°; N4-C5-C7-C8 165°; C7-C8-N9-H31 171°; C10-C11-S12-H34 179°; hydrogen bond N4-H···N17 1.86 Å; hydrogen bond N9-H···O6 1.81 Å | 1.57